# Effects of one substituent, computed (gas phase, 298.15 K, from a machine-learned potential, ±3 kJ/mol)

## Bond dissociation enthalpy

substituent,molecule,product,bond dissociation enthalpy (kJ/mol)
acetoxy,CC(=O)Oc1ccc2cc(S(C)(=O)=O)oc2c1,CC(=O)Oc1[c]c2oc(S(C)(=O)=O)cc2cc1 + [H],484
formyl,CS(=O)(=O)c1cc2ccc(C=O)cc2o1,CS(=O)(=O)c1cc2ccc(C=O)[c]c2o1 + [H],486
methoxycarbonyl,COC(=O)c1ccc2cc(S(C)(=O)=O)oc2c1,COC(=O)c1[c]c2oc(S(C)(=O)=O)cc2cc1 + [H],487
trifluoromethyl,CS(=O)(=O)c1cc2ccc(C(F)(F)F)cc2o1,CS(=O)(=O)c1cc2ccc(C(F)(F)F)[c]c2o1 + [H],490
methylsulfonyl,CS(=O)(=O)c1ccc2cc(S(C)(=O)=O)oc2c1,CS(=O)(=O)c1[c]c2oc(S(C)(=O)=O)cc2cc1 + [H],491

substituent,molecule,product,bond dissociation enthalpy (kJ/mol)
vinyl,C=CC(N)C(=O)NCC(C)(C)C,C=C[C](N)C(=O)NCC(C)(C)C + [H],318
phenyl,CC(C)(C)CNC(=O)C(N)c1ccccc1,CC(C)(C)CNC(=O)[C](N)c1ccccc1 + [H],325
methylthio,CSC(N)C(=O)NCC(C)(C)C,CS[C](N)C(=O)NCC(C)(C)C + [H],333
ethyl,CCC(N)C(=O)NCC(C)(C)C,CC[C](N)C(=O)NCC(C)(C)C + [H],348
fluoro,CC(C)(C)CNC(=O)C(N)F,CC(C)(C)CNC(=O)[C](N)F + [H],371

## Loss of hydrogen from the alcohol

substituent,molecule,product,reaction enthalpy (kJ/mol)
methyl,CCC(O)CCc1ccccc1,CCC(=O)CCc1ccccc1 + [H][H],54
phenyl,OC(CCc1ccccc1)Cc1ccccc1,O=C(CCc1ccccc1)Cc1ccccc1 + [H][H],59
ethynyl,C#CCC(O)CCc1ccccc1,C#CCC(=O)CCc1ccccc1 + [H][H],70
cyano,N#CCC(O)CCc1ccccc1,N#CCC(=O)CCc1ccccc1 + [H][H],70
fluoro,OC(CF)CCc1ccccc1,O=C(CF)CCc1ccccc1 + [H][H],75